## Bonds broken and formed (calculated, gas phase, 298.15 K, bond dissociation enthalpies in kJ/mol, from a machine-learned potential, ±2 kJ/mol)

CC#CC=CC=CP(C)C + OO → CC#CC=CO + CP(C)C=CO: ΔH -242.6 kJ/mol
  broken: C-C in CC#CC=CC=CP(C)C 494.8, O-O in OO 209.5
  formed: C-O in CC#CC=CO 480.6, C-O in CP(C)C=CO 466.3

CC(=O)C=CC=CN + BrBr → NC=CC=CBr + CC(=O)Br: ΔH -27.4 kJ/mol
  broken: C-C in CC(=O)C=CC=CN 414.8, Br-Br in BrBr 192.5
  formed: C-Br in NC=CC=CBr 344.7, C-Br in CC(=O)Br 290.0